**Electron affinities of radicals, computed (isolated molecules, 298.15 K, ±0.5 kcal/mol)**

radical: anion; electron affinity (kcal/mol)
[C]#Cc1ncc(-c2ccccc2)cn1: [C-]#Cc1ncc(-c2ccccc2)cn1; 81.9
[O]C(=O)C1CCN([N+](=O)[O-])C1: O=C([O-])C1CCN([N+](=O)[O-])C1; 93.3
O=C(O)[C]1CCN([N+](=O)[O-])C1: O=C(O)[C-]1CCN([N+](=O)[O-])C1; 52.1